Vibrations of CN[C@H]1CC[C@H]1N[C@H]1C[C@H](N)N(C)C1, C10H22N4, calculated (gas phase, harmonic)

Frequencies (harmonic, cm-1): 23, 44, 62, 95, 121, 140, 169, 186, 228, 235, 247, 269, 304, 311, 331, 398, 402, 464, 492, 531, 563, 594, 636, 707, 767, 814, 834, 846, 855, 887, 908, 911, 951, 963, 978, 1002, 1029, 1038, 1070, 1083, 1103, 1109, 1122, 1138, 1144, 1165, 1175, 1189, 1198, 1204, 1221, 1231, 1253, 1260, 1267, 1277, 1289, 1299, 1300, 1314, 1332, 1348, 1362, 1383, 1385, 1405, 1429, 1454, 1459, 1472, 1477, 1481, 1494, 1497, 1504, 1506, 1513, 1519, 1524, 1644, 2922, 2928, 2944, 2971, 2974, 2982, 3055, 3065, 3068, 3074, 3081, 3084, 3085, 3108, 3122, 3127, 3137, 3146, 3493, 3498, 3506, 3596
Zero-point energy: 8.982 eV
Entropy at 298.15 K (vibrations below 60 cm^-1 counted as 60): 508.0 J/(mol K)
Rotational constants (GHz): 1.589, 0.287, 0.268